**Computed geometry (isolated molecules, Å, at the energy minimum)**

C#Cc1cc(C=C)[nH]n1, C7H6N2

Rotational constants (GHz): 7.131, 0.885, 0.788

15
C#Cc1cc(C=C)[nH]n1 C7H6N2
H -3.059 3.497 -2.386
C 1.770 -2.148 1.380
C -0.809 -0.163 -0.550
N 0.304 1.710 0.089
H 2.425 -1.378 1.765
H 2.019 -3.168 1.630
N 0.888 0.608 0.577
H -1.539 -0.802 -1.012
C -1.622 2.132 -1.284
C 0.265 -0.546 0.227
C -0.740 1.246 -0.605
C -2.391 2.852 -1.872
C 0.700 -1.871 0.629
H 1.709 0.713 1.144
H 0.079 -2.680 0.268

COc1ccc(NC(=S)NC(C)C)cc1, C11H16N2OS

Rotational constants (GHz): 1.003, 0.248, 0.221

31
COc1ccc(NC(=S)NC(C)C)cc1 C11H16N2OS
H 3.604 -2.773 1.992
C -0.241 1.215 -1.200
N 0.891 1.780 0.893
H -1.370 0.709 -2.959
C 2.921 -1.272 0.602
C -1.512 1.402 0.830
H -3.622 1.083 0.665
H 2.887 -1.346 2.753
N 1.893 -0.244 0.501
H 1.008 -0.515 0.100
H -1.552 1.583 1.895
C -2.623 0.851 -1.234
C -4.954 0.482 -1.363
H -5.671 0.226 -2.136
C -2.684 1.113 0.132
H 1.824 -2.686 -0.611
S 3.316 1.539 1.889
H 1.849 -2.553 1.969
C -0.289 1.458 0.177
C 2.797 -2.189 -0.602
C -1.393 0.900 -1.896
C 1.983 0.978 1.053
C 2.807 -2.033 1.914
O -3.695 0.544 -2.006
H 0.707 1.279 -1.715
H 3.876 -0.747 0.578
H -5.220 1.445 -0.924
H 2.911 -1.634 -1.532
H 3.562 -2.963 -0.564
H 0.954 2.653 1.387
H -4.963 -0.286 -0.589